Calculated electron affinities of radicals (gas phase, 298.15 K, ±2 kJ/mol):

{"radical": "CC(C)(C)CNC(=O)C([NH])CF", "anion": "CC(C)(C)CNC(=O)C([NH-])CF", "electron_affinity_kj_per_mol": 174}
{"radical": "CCc1nnnn1[C](O)S(N)(=O)=O", "anion": "CCc1nnnn1[C-](O)S(N)(=O)=O", "electron_affinity_kj_per_mol": 261}
{"radical": "CC(C)(C)C[N]C(=O)C(N)CF", "anion": "CC(C)(C)C[N-]C(=O)C(N)CF", "electron_affinity_kj_per_mol": 298}
{"radical": "CCc1nnnn1C(O)S([NH])(=O)=O", "anion": "CCc1nnnn1C(O)S([NH-])(=O)=O", "electron_affinity_kj_per_mol": 420}